## Reaction enthalpies from bond strengths, computed (gas phase, 298.15 K, bond dissociation enthalpies in kcal/mol, machine-learned potential, ±0.5 kcal/mol)

NS(=O)(=O)CS + CCl -> CC(S)S(N)(=O)=O + Cl
Broken: C-H in NS(=O)(=O)CS 93.0, C-Cl in CCl 83.6
Formed: C-C in CC(S)S(N)(=O)=O 83.9, H-Cl in Cl 103.0
ΔH = 176.6 - 186.9 = -10.3 kcal/mol

NS(=O)(=O)Cc1ccc(F)cc1 + CCl -> CS(N)(=O)=O + Fc1ccc(CCl)cc1
Broken: S-C in NS(=O)(=O)Cc1ccc(F)cc1 63.6, C-Cl in CCl 83.6
Formed: S-C in CS(N)(=O)=O 75.5, C-Cl in Fc1ccc(CCl)cc1 71.6
ΔH = 147.2 - 147.1 = 0.1 kcal/mol